Conformers, computed (gas phase, atoms numbered as in the SMILES, hydrogens last, ±0.4 kJ/mol)

Nc1ccc(N(C(=O)O)c2cccs2)cc1:

conformer  shape                                                                                          relative energy (kJ/mol)
1          H17-N1-C2-C3 -27°; C4-C5-N6-C7 93°; C5-N6-C7-O8 180°; N6-C7-O9-H21 -180°; C5-N6-C10-C11 1°     0.00
2          H17-N1-C2-C3 -157°; C4-C5-N6-C7 95°; C5-N6-C7-O8 179°; N6-C7-O9-H21 -180°; C5-N6-C10-C11 179°  4.57
3          H17-N1-C2-C3 -28°; C4-C5-N6-C7 -136°; C5-N6-C7-O8 2°; N6-C7-O9-H21 179°; C5-N6-C10-C11 -110°   7.89
4          H17-N1-C2-C3 -157°; C4-C5-N6-C7 47°; C5-N6-C7-O8 1°; N6-C7-O9-H21 -180°; C5-N6-C10-C11 69°     8.37
5          H17-N1-C2-C3 159°; C4-C5-N6-C7 90°; C5-N6-C7-O8 -180°; N6-C7-O9-H21 0°; C5-N6-C10-C11 -179°    16.50

C[C@@H](CBr)OC(=O)CCc1ccccc1:

conformer  shape                                                                                      relative energy (kJ/mol)
1          C1-C2-C3-Br4 -68°; C1-C2-O5-C6 157°; C2-O5-C6-O7 -3°; O5-C6-C8-C9 -123°; C6-C8-C9-C10 58°  0.00
2          C1-C2-C3-Br4 59°; C1-C2-O5-C6 158°; C2-O5-C6-O7 -3°; O5-C6-C8-C9 -132°; C6-C8-C9-C10 62°   0.78
3          C1-C2-C3-Br4 -175°; C1-C2-O5-C6 83°; C2-O5-C6-O7 1°; O5-C6-C8-C9 119°; C6-C8-C9-C10 -59°   2.99
4          C1-C2-C3-Br4 -174°; C1-C2-O5-C6 84°; C2-O5-C6-O7 0°; O5-C6-C8-C9 132°; C6-C8-C9-C10 -64°   2.99
5          C1-C2-C3-Br4 59°; C1-C2-O5-C6 79°; C2-O5-C6-O7 2°; O5-C6-C8-C9 41°; C6-C8-C9-C10 58°       4.90

CNc1ncc(S(N)(=O)=O)cc1NC(=O)C(C)(C)c1cccnc1:

conformer  shape                                                                                                                               relative energy (kJ/mol)
1          C1-N2-C3-N4 7°; C5-C6-S7-N8 -109°; C6-S7-N8-H30 -133°; C11-C12-N13-C14 -131°; C12-N13-C14-O15 -9°; hydrogen bond N2-H···O15 1.90 Å  0.00
2          C1-N2-C3-N4 -8°; C5-C6-S7-N8 102°; C6-S7-N8-H30 119°; C11-C12-N13-C14 39°; C12-N13-C14-O15 -4°                                      0.83
3          C1-N2-C3-N4 7°; C5-C6-S7-N8 105°; C6-S7-N8-H30 133°; C11-C12-N13-C14 -132°; C12-N13-C14-O15 -6°; hydrogen bond N2-H···O15 1.90 Å    1.97
4          C1-N2-C3-N4 8°; C5-C6-S7-N8 117°; C6-S7-N8-H30 133°; C11-C12-N13-C14 -32°; C12-N13-C14-O15 2°                                       3.57
5          C1-N2-C3-N4 6°; C5-C6-S7-N8 116°; C6-S7-N8-H30 130°; C11-C12-N13-C14 -10°; C12-N13-C14-O15 -4°                                      8.33

C#CN1CCC(C(C)=O)CC1:

conformer  shape              relative energy (kJ/mol)
1          C5-C6-C7-C8 -58°   0.00
2          C5-C6-C7-C8 175°   2.42
3          C5-C6-C7-C8 79°    3.15
4          C5-C6-C7-C8 -176°  3.28

C[Si](C)(C)/C=C/Cc1ccc(F)cc1:

conformer  shape                                                  relative energy (kJ/mol)
1          C1-Si2-C5-C6 0°; C5-C6-C7-C8 0°; C6-C7-C8-C9 -87°      0.00
2          C1-Si2-C5-C6 0°; C5-C6-C7-C8 118°; C6-C7-C8-C9 116°    0.83
3          C1-Si2-C5-C6 117°; C5-C6-C7-C8 -121°; C6-C7-C8-C9 53°  0.89

COC/C=C/OCF:

conformer  shape                                                                    relative energy (kJ/mol)
1          C1-O2-C3-C4 -69°; O2-C3-C4-C5 120°; C4-C5-O6-C7 -10°; C5-O6-C7-F8 74°    0.00
2          C1-O2-C3-C4 -176°; O2-C3-C4-C5 -116°; C4-C5-O6-C7 -14°; C5-O6-C7-F8 75°  1.00
3          C1-O2-C3-C4 69°; O2-C3-C4-C5 -120°; C4-C5-O6-C7 -171°; C5-O6-C7-F8 74°   2.71
4          C1-O2-C3-C4 176°; O2-C3-C4-C5 117°; C4-C5-O6-C7 -179°; C5-O6-C7-F8 73°   4.22
5          C1-O2-C3-C4 179°; O2-C3-C4-C5 1°; C4-C5-O6-C7 -171°; C5-O6-C7-F8 76°     4.23